Calculated bonds broken and formed (gas phase, 298.15 K, bond dissociation enthalpies in kJ/mol, machine-learned potential, ±3 kJ/mol):

COc1ccc(C(O)(CC#N)OC)cc1 + chlorine, ClCl → COc1ccc(C(O)(OC)C(Cl)C#N)cc1 + hydrogen chloride, Cl: ΔH -94.9 kJ/mol
  broken: C-H in COc1ccc(C(O)(CC#N)OC)cc1 401.4, Cl-Cl in chlorine, ClCl 242.0
  formed: C-Cl in COc1ccc(C(O)(OC)C(Cl)C#N)cc1 307.2, H-Cl in hydrogen chloride, Cl 431.1